**Computed electron affinities of radicals (isolated molecules, 298.15 K, ±2 kJ/mol)**

radical	anion	electron affinity (kJ/mol)
COC(=O)[C]1CCCC1SC	COC(=O)[C-]1CCCC1SC	170